## Geometry and vibrations (computed, gas phase, Å, at the energy minimum)

### CCO[C@@H]1Cc2occc2CN[C@@H]2CO[C@H](C(C)=O)C[C@@H]21, C16H23NO4

Vibrational wavenumbers, cm⁻¹: 34, 40, 52, 59, 63, 82, 102, 153, 157, 175, 179, 205, 226, 250, 265, 272, 289, 305, 318, 336, 364, 395, 401, 427, 478, 516, 525, 556, 567, 590, 620, 642, 677, 687, 711, 747, 779, 784, 821, 826, 861, 873, 890, 899, 912, 918, 937, 972, 978, 1006, 1020, 1038, 1048, 1060, 1070, 1078, 1092, 1124, 1131, 1137, 1146, 1152, 1164, 1178, 1189, 1198, 1201, 1232, 1256, 1263, 1269, 1270, 1280, 1284, 1306, 1309, 1328, 1341, 1360, 1365, 1375, 1378, 1393, 1395, 1396, 1404, 1409, 1421, 1444, 1456, 1469, 1471, 1476, 1487, 1492, 1502, 1503, 1505, 1508, 1534, 1554, 1674, 1775, 2933, 2966, 2991, 2998, 3006, 3009, 3027, 3029, 3049, 3050, 3052, 3054, 3078, 3096, 3122, 3128, 3130, 3135, 3142, 3168, 3248, 3287, 3539
Zero-point energy: 10.295 eV
Entropy at 298.15 K (vibrations below 60 cm^-1 counted as 60): 603.2 J/(mol K)
Rotational constants (GHz): 0.412, 0.226, 0.161

44
CCO[C@@H]1Cc2occc2CN[C@@H]2CO[C@H](C(C)=O)C[C@@H]21 C16H23NO4
C 3.756 0.392 2.953
C 3.198 -0.282 1.724
O 1.862 0.154 1.555
C 1.217 -0.418 0.428
C 1.605 0.324 -0.863
C 1.548 -0.557 -2.061
O 2.750 -1.100 -2.436
C 2.508 -1.927 -3.485
C 1.189 -1.938 -3.785
C 0.557 -1.045 -2.855
C -0.903 -0.737 -2.772
N -1.223 -0.087 -1.512
C -1.189 -0.972 -0.343
C -2.588 -1.092 0.245
O -3.073 0.190 0.615
C -2.274 0.775 1.636
C -2.845 2.139 1.980
C -3.642 2.849 0.923
O -2.606 2.626 3.063
C -0.814 0.926 1.209
C -0.274 -0.430 0.764
H 4.784 0.076 3.123
H 3.739 1.473 2.833
H 3.162 0.134 3.828
H 3.801 -0.033 0.844
H 3.214 -1.372 1.834
H 1.546 -1.462 0.326
H 2.635 0.664 -0.760
H 0.973 1.198 -0.999
H 3.364 -2.423 -3.902
H 0.716 -2.506 -4.568
H -1.186 -0.059 -3.579
H -1.469 -1.668 -2.929
H -2.126 0.363 -1.564
H -0.850 -1.966 -0.650
H -3.289 -1.479 -0.493
H -2.584 -1.757 1.116
H -2.326 0.156 2.540
H -3.069 2.901 -0.003
H -4.544 2.280 0.703
H -3.893 3.846 1.271
H -0.240 1.316 2.047
H -0.754 1.639 0.384
H -0.366 -1.113 1.617

### CCO[C@@H]1Cc2occc2CN[C@@H]2CO[C@H](C(C)=O)C[C@H]21, C16H23NO4

Vibrational wavenumbers, cm⁻¹: 30, 42, 55, 60, 69, 83, 99, 106, 146, 198, 204, 214, 236, 261, 277, 286, 295, 330, 340, 355, 378, 416, 422, 430, 460, 492, 505, 526, 542, 564, 584, 619, 667, 671, 714, 742, 756, 770, 793, 807, 821, 861, 874, 896, 912, 932, 958, 972, 986, 1003, 1007, 1030, 1049, 1066, 1077, 1087, 1102, 1103, 1138, 1147, 1150, 1160, 1170, 1177, 1182, 1201, 1208, 1216, 1235, 1237, 1268, 1277, 1293, 1308, 1322, 1328, 1338, 1342, 1349, 1368, 1372, 1382, 1388, 1391, 1398, 1400, 1409, 1415, 1423, 1451, 1468, 1477, 1480, 1488, 1490, 1498, 1499, 1502, 1505, 1520, 1551, 1672, 1773, 2984, 2987, 3001, 3005, 3018, 3028, 3029, 3038, 3039, 3053, 3067, 3068, 3093, 3115, 3117, 3120, 3123, 3125, 3126, 3165, 3249, 3287, 3583
Zero-point energy: 10.295 eV
Entropy at 298.15 K (vibrations below 60 cm^-1 counted as 60): 601.9 J/(mol K)
Rotational constants (GHz): 0.469, 0.225, 0.167

44
CCO[C@@H]1Cc2occc2CN[C@@H]2CO[C@H](C(C)=O)C[C@H]21 C16H23NO4
C -0.341 -3.005 2.977
C -0.337 -3.123 1.465
O -1.033 -2.079 0.805
C -0.400 -0.809 0.867
C -1.194 0.084 1.834
C -0.393 1.187 2.431
O 0.103 0.922 3.682
C 0.850 1.994 4.050
C 0.852 2.929 3.073
C 0.042 2.404 2.009
C -0.248 3.059 0.691
N -0.701 2.163 -0.358
C 0.247 1.118 -0.747
C 0.559 1.384 -2.218
O 1.477 0.471 -2.793
C 0.973 -0.852 -2.741
C -0.191 -1.036 -3.721
C -0.060 -0.338 -5.049
O -1.133 -1.748 -3.453
C 0.652 -1.280 -1.323
C -0.274 -0.311 -0.578
H -1.362 -2.960 3.353
H 0.192 -2.117 3.316
H 0.149 -3.876 3.412
H -0.841 -4.038 1.158
H 0.693 -3.168 1.092
H 0.613 -0.924 1.276
H -1.526 -0.552 2.652
H -2.097 0.453 1.349
H 1.305 1.941 5.022
H 1.364 3.876 3.095
H -1.003 3.838 0.814
H 0.655 3.565 0.340
H -1.604 1.775 -0.138
H 1.171 1.227 -0.169
H -0.394 1.376 -2.764
H 0.994 2.375 -2.325
H 1.779 -1.480 -3.132
H -0.173 0.738 -4.918
H 0.933 -0.500 -5.466
H -0.825 -0.708 -5.725
H 1.600 -1.341 -0.782
H 0.202 -2.270 -1.338
H -1.273 -0.367 -1.029

### CCO[C@@H]1N[C@@H](C(=O)[C@@]23CCNC[C@@H]2CCOC3)C[C@H]2COC[C@@H]21, C18H30N2O4

Vibrational wavenumbers, cm⁻¹: 24, 30, 40, 55, 77, 86, 106, 119, 142, 149, 151, 165, 182, 192, 208, 251, 254, 273, 292, 316, 336, 348, 350, 362, 391, 406, 425, 442, 454, 478, 507, 536, 568, 586, 614, 617, 657, 673, 741, 755, 762, 785, 808, 822, 822, 842, 873, 884, 898, 910, 923, 928, 942, 965, 973, 983, 996, 998, 1008, 1029, 1038, 1051, 1060, 1070, 1077, 1100, 1108, 1115, 1127, 1133, 1136, 1147, 1149, 1159, 1166, 1174, 1189, 1192, 1194, 1200, 1218, 1226, 1235, 1256, 1263, 1265, 1290, 1299, 1310, 1315, 1323, 1328, 1337, 1346, 1351, 1355, 1364, 1366, 1372, 1375, 1377, 1379, 1386, 1394, 1405, 1406, 1408, 1420, 1423, 1429, 1437, 1478, 1482, 1487, 1491, 1492, 1498, 1501, 1502, 1509, 1510, 1521, 1529, 1537, 1539, 1755, 2993, 2994, 2997, 3001, 3008, 3011, 3016, 3025, 3032, 3037, 3038, 3039, 3045, 3046, 3046, 3060, 3064, 3068, 3083, 3092, 3093, 3095, 3097, 3098, 3099, 3113, 3125, 3131, 3500, 3528
Zero-point energy: 13.090 eV
Entropy at 298.15 K (vibrations below 60 cm^-1 counted as 60): 645.7 J/(mol K)
Rotational constants (GHz): 0.399, 0.152, 0.124

54
CCO[C@@H]1N[C@@H](C(=O)[C@@]23CCNC[C@@H]2CCOC3)C[C@H]2COC[C@@H]21 C18H30N2O4
C -1.104 -0.033 -4.570
C -1.156 1.085 -3.557
O -2.056 0.699 -2.528
C -2.126 1.624 -1.473
N -0.863 1.650 -0.744
C -0.585 0.449 0.042
C 0.668 0.734 0.858
O 0.758 1.793 1.442
C 1.801 -0.292 0.854
C 2.412 -0.230 -0.563
C 3.751 -0.958 -0.660
N 4.720 -0.528 0.337
C 4.177 -0.663 1.681
C 2.854 0.075 1.915
C 2.306 -0.191 3.320
C 1.675 -1.568 3.434
O 0.679 -1.760 2.439
C 1.242 -1.686 1.145
C -1.733 0.014 0.977
C -2.977 -0.109 0.124
C -4.318 -0.375 0.777
O -5.291 0.106 -0.157
C -4.653 0.945 -1.134
C -3.273 1.215 -0.568
H -0.747 -0.950 -4.103
H -2.092 -0.222 -4.985
H -0.428 0.228 -5.383
H -0.172 1.280 -3.129
H -1.514 2.013 -4.017
H -2.276 2.635 -1.872
H -0.803 2.463 -0.143
H -0.399 -0.361 -0.665
H 2.568 0.820 -0.826
H 1.708 -0.639 -1.294
H 4.176 -0.806 -1.652
H 3.611 -2.035 -0.539
H 4.961 0.443 0.170
H 4.915 -0.294 2.394
H 4.063 -1.732 1.877
H 3.052 1.146 1.819
H 3.110 -0.100 4.056
H 1.554 0.560 3.561
H 1.173 -1.689 4.391
H 2.428 -2.360 3.343
H 2.033 -2.437 1.042
H 0.450 -1.947 0.445
H -1.871 0.780 1.745
H -1.475 -0.918 1.482
H -2.812 -0.862 -0.652
H -4.408 0.173 1.721
H -4.514 -1.430 0.963
H -5.259 1.842 -1.259
H -4.588 0.417 -2.086
H -3.354 1.986 0.208

### CCO[C@@H]1N[C@@H](C(=O)[C@@]23CCNC[C@H]2CCOC3)C[C@H]2COC[C@H]21, C18H30N2O4

Vibrational wavenumbers, cm⁻¹: 22, 28, 41, 45, 64, 81, 115, 121, 129, 148, 170, 185, 193, 232, 243, 267, 271, 287, 290, 318, 323, 332, 374, 379, 398, 412, 435, 442, 445, 450, 497, 527, 545, 576, 588, 637, 654, 719, 738, 767, 773, 799, 803, 821, 842, 854, 868, 894, 901, 908, 923, 943, 950, 955, 967, 972, 997, 1006, 1014, 1021, 1034, 1041, 1050, 1071, 1081, 1091, 1094, 1124, 1130, 1137, 1144, 1146, 1153, 1160, 1169, 1181, 1189, 1191, 1193, 1206, 1218, 1231, 1232, 1238, 1258, 1261, 1290, 1294, 1300, 1301, 1307, 1322, 1332, 1336, 1346, 1353, 1360, 1362, 1364, 1371, 1374, 1390, 1392, 1394, 1396, 1400, 1405, 1409, 1416, 1417, 1452, 1479, 1486, 1490, 1493, 1495, 1499, 1502, 1505, 1506, 1509, 1510, 1512, 1524, 1536, 1760, 2949, 2976, 2979, 2988, 3008, 3010, 3012, 3019, 3040, 3041, 3047, 3048, 3050, 3050, 3064, 3066, 3069, 3079, 3093, 3096, 3104, 3109, 3110, 3110, 3115, 3121, 3129, 3132, 3495, 3497
Zero-point energy: 13.094 eV
Entropy at 298.15 K (vibrations below 60 cm^-1 counted as 60): 641.4 J/(mol K)
Rotational constants (GHz): 0.346, 0.178, 0.134

54
CCO[C@@H]1N[C@@H](C(=O)[C@@]23CCNC[C@H]2CCOC3)C[C@H]2COC[C@H]21 C18H30N2O4
C -3.541 -2.950 -2.129
C -2.439 -2.013 -1.700
O -3.030 -0.755 -1.392
C -2.090 0.222 -1.045
N -1.523 -0.061 0.269
C -0.437 0.883 0.602
C 0.872 0.149 0.287
O 1.157 -0.056 -0.872
C 1.729 -0.333 1.458
C 0.912 -1.319 2.305
C 0.704 -2.633 1.549
N 1.941 -3.265 1.104
C 2.764 -2.353 0.312
C 3.031 -1.028 1.022
C 3.941 -0.062 0.271
C 4.143 1.200 1.095
O 2.908 1.789 1.485
C 2.139 0.900 2.268
C -0.510 2.200 -0.179
C -1.948 2.665 -0.381
C -2.023 3.800 -1.401
O -2.093 3.152 -2.659
C -3.040 2.107 -2.479
C -2.804 1.563 -1.063
H -3.127 -3.927 -2.373
H -4.268 -3.073 -1.328
H -4.055 -2.561 -3.005
H -1.705 -1.877 -2.502
H -1.912 -2.395 -0.824
H -1.259 0.216 -1.759
H -2.270 0.035 0.948
H -0.509 1.085 1.670
H 1.465 -1.513 3.230
H -0.054 -0.894 2.587
H 0.160 -3.341 2.175
H 0.086 -2.442 0.669
H 2.468 -3.564 1.916
H 2.260 -2.171 -0.636
H 3.711 -2.848 0.093
H 3.540 -1.282 1.965
H 3.508 0.189 -0.695
H 4.914 -0.528 0.094
H 4.674 1.965 0.534
H 4.722 0.967 1.999
H 2.714 0.564 3.142
H 1.281 1.467 2.628
H -0.045 2.058 -1.156
H 0.070 2.963 0.344
H -2.384 2.965 0.574
H -2.921 4.410 -1.240
H -1.147 4.446 -1.402
H -2.874 1.361 -3.253
H -4.054 2.505 -2.581
H -3.751 1.420 -0.540

### CCO[C@@H]1N[C@@H](C(=O)[C@]23CCNC[C@@H]2CCOC3)C[C@H]2COC[C@H]21, C18H30N2O4

Vibrational wavenumbers, cm⁻¹: 22, 38, 43, 58, 62, 92, 117, 129, 134, 149, 167, 186, 193, 218, 228, 256, 284, 289, 300, 311, 325, 346, 380, 385, 394, 418, 430, 436, 453, 457, 499, 510, 555, 571, 590, 617, 652, 689, 725, 747, 762, 801, 808, 817, 825, 852, 867, 893, 901, 908, 920, 938, 948, 950, 956, 972, 1004, 1010, 1013, 1024, 1036, 1046, 1053, 1078, 1082, 1095, 1119, 1132, 1137, 1139, 1146, 1151, 1153, 1166, 1172, 1183, 1189, 1193, 1196, 1207, 1224, 1227, 1232, 1242, 1251, 1255, 1287, 1296, 1301, 1303, 1314, 1320, 1328, 1336, 1346, 1354, 1354, 1360, 1365, 1366, 1372, 1383, 1392, 1394, 1397, 1399, 1400, 1408, 1414, 1418, 1447, 1480, 1487, 1490, 1493, 1494, 1501, 1504, 1505, 1509, 1510, 1512, 1516, 1524, 1536, 1738, 2948, 2975, 2980, 2985, 2995, 3002, 3003, 3009, 3017, 3031, 3039, 3049, 3050, 3053, 3054, 3059, 3074, 3087, 3100, 3104, 3110, 3111, 3114, 3120, 3122, 3130, 3134, 3158, 3498, 3518
Zero-point energy: 13.093 eV
Entropy at 298.15 K (vibrations below 60 cm^-1 counted as 60): 640.0 J/(mol K)
Rotational constants (GHz): 0.368, 0.169, 0.144

54
CCO[C@@H]1N[C@@H](C(=O)[C@]23CCNC[C@@H]2CCOC3)C[C@H]2COC[C@H]21 C18H30N2O4
C -1.104 2.693 4.021
C -0.655 2.219 2.661
O 0.654 1.676 2.794
C 1.146 1.123 1.605
N 0.468 -0.151 1.370
C 1.039 -0.971 0.294
C 0.054 -1.526 -0.752
O 0.456 -2.473 -1.396
C -1.338 -0.928 -0.980
C -2.254 -1.310 0.195
C -2.584 -2.803 0.172
N -3.188 -3.264 -1.074
C -2.367 -2.918 -2.232
C -1.999 -1.436 -2.279
C -1.194 -1.010 -3.501
C -0.978 0.495 -3.467
O -0.400 0.923 -2.240
C -1.216 0.588 -1.133
C 2.162 -0.229 -0.441
C 3.244 0.206 0.542
C 4.211 1.222 -0.078
O 3.710 2.495 0.294
C 3.346 2.351 1.658
C 2.651 0.990 1.744
H -1.145 1.859 4.719
H -2.095 3.139 3.953
H -0.414 3.437 4.413
H -0.626 3.050 1.947
H -1.332 1.457 2.267
H 0.923 1.795 0.765
H 0.511 -0.659 2.245
H 1.484 -1.876 0.719
H -1.796 -1.025 1.142
H -3.183 -0.738 0.093
H -3.258 -3.047 0.993
H -1.670 -3.384 0.327
H -4.098 -2.830 -1.173
H -1.466 -3.528 -2.211
H -2.923 -3.178 -3.135
H -2.955 -0.892 -2.323
H -0.235 -1.526 -3.520
H -1.733 -1.272 -4.415
H -0.296 0.821 -4.249
H -1.937 1.011 -3.606
H -0.769 1.047 -0.257
H -2.224 1.004 -1.267
H 1.757 0.634 -0.972
H 2.578 -0.900 -1.190
H 3.781 -0.678 0.890
H 5.223 1.089 0.320
H 4.247 1.178 -1.165
H 2.698 3.180 1.930
H 4.242 2.373 2.289
H 2.850 0.495 2.695